Computed conformers (gas phase, atoms numbered as in the SMILES, hydrogens last, ±0.1 kcal/mol)

**C=CCCC(O)(O)SC**

conformer  shape                                                                                         energy above the lowest (kcal/mol)
1          C1-C2-C3-C4 -121°; C2-C3-C4-C5 69°; C3-C4-C5-O6 58°; C4-C5-O6-H17 179°; C4-C5-O7-H18 49°      0.00
2          C1-C2-C3-C4 1°; C2-C3-C4-C5 177°; C3-C4-C5-O6 -59°; C4-C5-O6-H17 -63°; C4-C5-O7-H18 -175°     0.91
3          C1-C2-C3-C4 117°; C2-C3-C4-C5 178°; C3-C4-C5-O6 -58°; C4-C5-O6-H17 174°; C4-C5-O7-H18 -169°   0.96
4          C1-C2-C3-C4 116°; C2-C3-C4-C5 177°; C3-C4-C5-O6 61°; C4-C5-O6-H17 170°; C4-C5-O7-H18 -172°    1.30
5          C1-C2-C3-C4 -107°; C2-C3-C4-C5 -64°; C3-C4-C5-O6 -174°; C4-C5-O6-H17 -178°; C4-C5-O7-H18 46°  1.56

**C#Cc1cnccc1Cc1ccccc1**

conformer  shape                                  energy above the lowest (kcal/mol)
1          C7-C8-C9-C10 0°; C8-C9-C10-C11 90°     0.00
2          C7-C8-C9-C10 77°; C8-C9-C10-C11 70°    0.29
3          C7-C8-C9-C10 100°; C8-C9-C10-C11 -60°  0.46

**C(=N\c1ccc(CNc2ccccc2)cc1)/n1cncn1**

conformer  shape                                                                                        energy above the lowest (kcal/mol)
1          C1-N2-C3-C4 140°; C5-C6-C7-N8 -24°; C6-C7-N8-C9 -81°; C7-N8-C9-C10 18°; N2-C1-N17-C18 -1°    0.00
2          C1-N2-C3-C4 -141°; C5-C6-C7-N8 -20°; C6-C7-N8-C9 -83°; C7-N8-C9-C10 -161°; N2-C1-N17-C18 3°  0.01
3          C1-N2-C3-C4 -139°; C5-C6-C7-N8 -111°; C6-C7-N8-C9 173°; C7-N8-C9-C10 19°; N2-C1-N17-C18 2°   0.41
4          C1-N2-C3-C4 -41°; C5-C6-C7-N8 76°; C6-C7-N8-C9 170°; C7-N8-C9-C10 -162°; N2-C1-N17-C18 -1°   0.48

**O/N=C/[C@@H]1C[C@H]1B(O)O**

conformer  shape                                                                                         energy above the lowest (kcal/mol)
1          H10-O1-N2-C3 -180°; N2-C3-C4-C5 -149°; C5-C6-B7-O8 28°; C6-B7-O8-H16 179°; C6-B7-O9-H17 0°    0.00
2          H10-O1-N2-C3 -179°; N2-C3-C4-C5 72°; C5-C6-B7-O8 -148°; C6-B7-O8-H16 -1°; C6-B7-O9-H17 180°   0.60
3          H10-O1-N2-C3 178°; N2-C3-C4-C5 -6°; C5-C6-B7-O8 -153°; C6-B7-O8-H16 -180°; C6-B7-O9-H17 -3°   2.25
4          H10-O1-N2-C3 -180°; N2-C3-C4-C5 -147°; C5-C6-B7-O8 30°; C6-B7-O8-H16 179°; C6-B7-O9-H17 180°  2.56

**O/N=C\[C@@H]1C[C@H]1B(O)O**

conformer  shape                                                                                         energy above the lowest (kcal/mol)
1          H10-O1-N2-C3 180°; N2-C3-C4-C5 -152°; C5-C6-B7-O8 -154°; C6-B7-O8-H16 0°; C6-B7-O9-H17 178°   0.00
2          H10-O1-N2-C3 -180°; N2-C3-C4-C5 -147°; C5-C6-B7-O8 34°; C6-B7-O8-H16 2°; C6-B7-O9-H17 -180°   1.05
3          H10-O1-N2-C3 180°; N2-C3-C4-C5 -150°; C5-C6-B7-O8 29°; C6-B7-O8-H16 178°; C6-B7-O9-H17 -180°  2.52

**O=C(O)[C@@H]1CCC[C@H]1C(F)F**

conformer  shape                                                    energy above the lowest (kcal/mol)
1          O1-C2-O3-H12 0°; O1-C2-C4-C5 7°; C7-C8-C9-F10 -59°       0.00
2          O1-C2-O3-H12 0°; O1-C2-C4-C5 122°; C7-C8-C9-F10 -59°     0.31
3          O1-C2-O3-H12 0°; O1-C2-C4-C5 85°; C7-C8-C9-F10 176°      0.49
4          O1-C2-O3-H12 0°; O1-C2-C4-C5 -110°; C7-C8-C9-F10 62°     1.50
5          O1-C2-O3-H12 -1°; O1-C2-C4-C5 -110°; C7-C8-C9-F10 -180°  1.55